Calculated electron affinities of radicals (gas phase, 298.15 K, ±0.02 eV)

| radical | anion | electron affinity (eV) |
| --- | --- | --- |
| CC(=O)C1CCN[N]1 | CC(=O)C1CCN[N-]1 | 0.528 |
| CC(=O)C1CC[N]N1 | CC(=O)C1CC[N-]N1 | 0.553 |
| CC(=O)[C]1CCNN1 | CC(=O)[C-]1CCNN1 | 1.252 |
| CC(=O)C1CC[N]CN1 | CC(=O)C1CC[N-]CN1 | 1.298 |
| CC(=O)C1CC[N]C2CCCCSC2C1 | CC(=O)C1CC[N-]C2CCCCSC2C1 | 1.455 |
| CC(=O)[C]1CCNC2CCCCSC2C1 | CC(=O)[C-]1CCNC2CCCCSC2C1 | 1.463 |
| CC(=O)C1CCNC[N]1 | CC(=O)C1CCNC[N-]1 | 1.518 |
| CC(=O)[C]1CCSCC1 | CC(=O)[C-]1CCSCC1 | 1.743 |
| [CH2]C(=O)C1CCNC2CCCCSC2C1 | [CH2-]C(=O)C1CCNC2CCCCSC2C1 | 2.046 |
| [CH2]C(=O)C1CCSCC1 | [CH2-]C(=O)C1CCSCC1 | 2.064 |
| [CH2]C(=O)C1CCNCN1 | [CH2-]C(=O)C1CCNCN1 | 2.064 |
| CC(=O)[C]1CCNC1(F)C(C)(C)C | CC(=O)[C-]1CCNC1(F)C(C)(C)C | 2.074 |
| [CH2]C(=O)C1CCNN1 | [CH2-]C(=O)C1CCNN1 | 2.178 |
| [CH2]C(=O)C1CCSC1 | [CH2-]C(=O)C1CCSC1 | 2.184 |
| [CH2]C(=O)C1CCNC1(F)C(C)(C)C | [CH2-]C(=O)C1CCNC1(F)C(C)(C)C | 2.280 |